Reaction enthalpies from bond strengths (computed, gas phase, 298.15 K, bond dissociation enthalpies in kcal/mol, ±0.5 kcal/mol):

C#CCC=CCC(C)(C)C + hydrogen chloride, Cl → C#CCC=CC(Cl)C(C)(C)C + hydrogen, [H][H]; broken C-H in C#CCC=CCC(C)(C)C 88.9, Cl-H in hydrogen chloride, Cl 103.0; formed C-Cl in C#CCC=CC(Cl)C(C)(C)C 74.0, H-H in hydrogen, [H][H] 104.1; ΔH 191.9 - 178.1 = 13.8 kcal/mol

C#CCC=CCC(C)=O + hydrogen bromide, Br → C#CCC=CCBr + acetaldehyde, CC=O; broken C-C in C#CCC=CCC(C)=O 68.5, Br-H in hydrogen bromide, Br 87.2; formed C-Br in C#CCC=CCBr 56.7, C-H in acetaldehyde, CC=O 89.1; ΔH 155.7 - 145.8 = 9.9 kcal/mol

C#CCC=CCC(C)C + hydrogen peroxide, OO → hydroxymethylacetylene, C#CCO + CC(C)CC=CO; broken C-C in C#CCC=CCC(C)C 89.8, O-O in hydrogen peroxide, OO 50.1; formed C-O in hydroxymethylacetylene, C#CCO 80.6, C-O in CC(C)CC=CO 109.3; ΔH 139.9 - 189.9 = -50.0 kcal/mol